## Computed bond dissociation enthalpies (gas phase, 298.15 K, machine-learned potential, ±1.9 kJ/mol)

### CCC=CSC

bond	radicals formed	bond dissociation enthalpy (kJ/mol)
C-H	CC[C]=CSC + [H] (hydrogen atom)	454.3
C-H	CCC=[C]SC + [H] (hydrogen atom)	431.8
C-H	[CH2]CC=CSC + [H] (hydrogen atom)	424.9
C-C	[CH2]C (ethyl radical) + [CH]=CSC	421.3
C-H	[CH2]SC=CCC + [H] (hydrogen atom)	392.0
C-S	[CH]=CCC + C[S]	357.5
C-H	C[CH]C=CSC + [H] (hydrogen atom)	344.3
C-C	[CH3] (methyl radical) + [CH2]C=CSC	300.6
C-S	CCC=C[S] + [CH3] (methyl radical)	276.4

### CN(C)C=CC(=O)O

bond	radicals formed	bond dissociation enthalpy (kJ/mol)
C-H	CN(C)C=[C]C(=O)O + [H] (hydrogen atom)	479.1
C-C	[CH]=CN(C)C + O=[C]O	465.4
O-H	CN(C)C=CC([O])=O + [H] (hydrogen atom)	454.3
C-O	CN(C)C=C[C]=O + [OH] (hydroxyl radical)	449.9
C-H	CN(C)[C]=CC(=O)O + [H] (hydrogen atom)	448.5
C-N	C[N]C + [CH]=CC(=O)O	429.2
C-H	[CH2]N(C)C=CC(=O)O + [H] (hydrogen atom)	381.3
C-N	[CH3] (methyl radical) + C[N]C=CC(=O)O	304.2

### CN(C)C=CC(C)(C)C

bond	radicals formed	bond dissociation enthalpy (kJ/mol)
C-H	CN(C)C=[C]C(C)(C)C + [H] (hydrogen atom)	456.8
C-H	CN(C)[C]=CC(C)(C)C + [H] (hydrogen atom)	443.9
C-H	[CH2]C(C)(C)C=CN(C)C + [H] (hydrogen atom)	426.7
C-C	[CH]=CN(C)C + C[C](C)C (tert-butyl radical)	409.6
C-N	C[N]C + [CH]=CC(C)(C)C	394.0
C-H	[CH2]N(C)C=CC(C)(C)C + [H] (hydrogen atom)	379.7
C-C	C[C](C)C=CN(C)C + [CH3] (methyl radical)	301.2
C-N	[CH3] (methyl radical) + C[N]C=CC(C)(C)C	282.9

### CN(C)C=CC(F)(F)F

bond	radicals formed	bond dissociation enthalpy (kJ/mol)
C-F	CN(C)C=C[C](F)F + [F] (fluorine atom)	498.2
C-H	CN(C)C=[C]C(F)(F)F + [H] (hydrogen atom)	482.2
C-C	[CH]=CN(C)C + F[C](F)F	474.1
C-H	CN(C)[C]=CC(F)(F)F + [H] (hydrogen atom)	452.5
C-N	C[N]C + [CH]=CC(F)(F)F	420.1
C-H	[CH2]N(C)C=CC(F)(F)F + [H] (hydrogen atom)	383.3
C-N	[CH3] (methyl radical) + C[N]C=CC(F)(F)F	305.4

### CN(C)C=CC(F)F

bond	radicals formed	bond dissociation enthalpy (kJ/mol)
C-H	CN(C)C=[C]C(F)F + [H] (hydrogen atom)	476.7
C-C	[CH]=CN(C)C + F[CH]F	453.4
C-H	CN(C)[C]=CC(F)F + [H] (hydrogen atom)	448.1
C-F	CN(C)C=C[CH]F + [F] (fluorine atom)	446.2
C-N	C[N]C + [CH]=CC(F)F	413.4
C-H	CN(C)C=C[C](F)F + [H] (hydrogen atom)	389.9
C-H	[CH2]N(C)C=CC(F)F + [H] (hydrogen atom)	382.5
C-N	[CH3] (methyl radical) + C[N]C=CC(F)F	301.8

### CN(C)C=CC(N)=O

bond	radicals formed	bond dissociation enthalpy (kJ/mol)
C-H	CN(C)C=[C]C(N)=O + [H] (hydrogen atom)	469.7
N-H	CN(C)C=CC([NH])=O + [H] (hydrogen atom)	457.3
C-H	CN(C)[C]=CC(N)=O + [H] (hydrogen atom)	445.7
C-C	[CH]=CN(C)C + N[C]=O	436.5
C-N	C[N]C + [CH]=CC(N)=O	417.8
C-N	CN(C)C=C[C]=O + [NH2] (amino radical)	399.1
C-H	[CH2]N(C)C=CC(N)=O + [H] (hydrogen atom)	380.9
C-N	[CH3] (methyl radical) + C[N]C=CC(N)=O	296.8

### CN(C)C=CC1CCC1

bond	radicals formed	bond dissociation enthalpy (kJ/mol)
C-H	CN(C)C=[C]C1CCC1 + [H] (hydrogen atom)	458.7
C-H	CN(C)[C]=CC1CCC1 + [H] (hydrogen atom)	447.0
C-C	[CH]=CN(C)C + [CH]1CCC1	429.7
C-H	CN(C)C=CC1[CH]CC1 + [H] (hydrogen atom)	420.7
C-H	CN(C)C=CC1C[CH]C1 + [H] (hydrogen atom)	419.8
C-N	C[N]C + [CH]=CC1CCC1	398.9
C-H	[CH2]N(C)C=CC1CCC1 + [H] (hydrogen atom)	382.0
C-H	CN(C)C=C[C]1CCC1 + [H] (hydrogen atom)	350.8
C-N	[CH3] (methyl radical) + C[N]C=CC1CCC1	279.5

### CN(C)C=CC1CO1

bond	radicals formed	bond dissociation enthalpy (kJ/mol)
C-H	CN(C)C=[C]C1CO1 + [H] (hydrogen atom)	467.0
C-C	[CH]=CN(C)C + [CH]1CO1	457.7
C-H	CN(C)[C]=CC1CO1 + [H] (hydrogen atom)	447.3
C-H	CN(C)C=CC1[CH]O1 + [H] (hydrogen atom)	430.3
C-N	C[N]C + [CH]=CC1CO1	407.1
C-H	CN(C)C=C[C]1CO1 + [H] (hydrogen atom)	396.0
C-H	[CH2]N(C)C=CC1CO1 + [H] (hydrogen atom)	383.8
C-N	[CH3] (methyl radical) + C[N]C=CC1CO1	284.7